Distorted molecules: calculated positions (bohr) and forces (hartree/bohr, ±0.00018); atoms in the order of the SMILES, hydrogens last

O=C[C@@H](/C=C/C(F)(F)F)C(F)F

Energy above the relaxed shape: 0.0961 hartree

17
positions, forces
O -2.657 -1.373 4.164 0.0002 0.0026 -0.0001
C -2.803 0.671 3.178 0.0028 -0.0105 0.0014
C -1.212 1.414 0.898 -0.0073 0.0759 0.0310
C 0.555 -0.292 0.028 -0.2311 -0.1588 -0.0397
C 2.727 -0.769 -0.394 0.1948 0.0173 -0.0123
C 4.174 -2.957 -1.428 -0.0064 -0.0088 -0.0029
F 2.688 -4.830 -2.216 0.0009 0.0022 0.0011
F 5.747 -3.908 0.310 -0.0029 0.0033 -0.0008
F 5.599 -2.237 -3.393 -0.0027 0.0016 0.0027
C -2.885 2.593 -1.114 -0.0015 -0.0019 -0.0055
F -4.035 4.686 -0.171 0.0017 -0.0030 0.0004
F -4.736 0.945 -1.777 0.0017 0.0016 0.0012
H -4.093 2.136 3.893 0.0008 0.0003 -0.0026
H 0.084 2.904 1.510 -0.0121 0.0216 0.0102
H -0.848 -2.436 -0.673 0.0355 0.0570 0.0183
H 3.881 0.825 0.161 0.0255 -0.0003 -0.0026
H -1.858 3.126 -2.815 0.0001 -0.0001 0.0003

C#CC/C=N/Cc1ccc(N)cc1

Energy above the relaxed shape: 0.3658 hartree

25
positions, forces
C -9.662 5.615 0.225 0.0116 0.0215 0.0020
C -7.335 5.714 0.547 -0.0578 -0.0364 0.0024
C -4.879 4.636 1.142 0.0329 0.1179 -0.0510
C -4.131 2.256 0.051 -0.0478 -0.0438 0.0169
N -2.373 1.899 -1.435 0.0584 -0.0076 -0.0025
C -1.772 -0.813 -1.785 0.2570 0.3097 -0.1807
C 0.580 -1.588 -0.863 0.1051 0.0556 -0.0516
C 0.739 -3.254 0.939 0.0888 -0.0857 0.0071
C 3.633 -4.392 1.455 -0.0336 0.0595 -0.0129
C 6.055 -3.178 0.773 -0.2600 -0.0049 -0.0203
N 8.103 -3.696 1.989 0.1298 -0.0131 -0.0353
C 5.362 -1.176 -1.038 0.0819 -0.0359 0.0406
C 3.148 -0.554 -1.968 -0.0973 0.0710 -0.0157
H -11.704 6.079 -0.023 0.0337 -0.0080 0.0018
H -3.334 6.744 -0.078 -0.0316 -0.0627 0.0290
H -4.307 5.121 3.005 0.0034 -0.0097 0.0186
H -5.252 0.484 0.424 -0.0024 0.0212 0.0158
H -2.954 -1.802 -1.645 -0.3146 -0.2558 0.0538
H -1.763 -0.460 -4.462 0.0083 -0.0260 0.0687
H -0.941 -4.479 1.044 0.0116 0.0025 0.0240
H 3.332 -5.744 2.853 0.0144 -0.0280 0.0229
H 8.291 -5.595 2.209 -0.0037 0.0019 0.0117
H 9.409 -3.375 0.448 -0.0001 -0.0023 0.0432
H 7.110 -0.293 -1.435 0.0102 0.0268 -0.0239
H 3.027 1.469 -3.261 0.0016 -0.0676 0.0353